# Conformers (computed, isolated molecules, atoms numbered as in the SMILES, hydrogens last, ±0.1 kcal/mol)

## C1CO[C@@H]2CC[C@@H]3CCNC[C@@]32C1

conformer: shape | energy above the lowest (kcal/mol)
1: C5 on C4 equatorial; C11 on C12 axial; C7 on C12 equatorial; C6 on C7 axial; C13 on C12 axial; C4 on C12 equatorial | 0.00
2: differs in other angles | 4.40

## C1CO[C@@H]2CC[C@@H]3CCNC[C@]32C1

1: C5 on C4 axial; C11 on C12 axial; C7 on C12 equatorial; C6 on C7 equatorial; C13 on C12 axial; C4 on C12 equatorial | 0.00
2: C5 on C4 axial; C11 on C12 axial; C7 on C12 equatorial; C6 on C7 equatorial; C13 on C12 axial; C4 on C12 equatorial | 0.90
3: differs in other angles | 2.79
4: differs in other angles | 6.22

## C1CO[C@@H]2CC[C@H]3CCNC[C@@]32C1

1: C5 on C4 equatorial; C11 on C12 axial; C7 on C12 equatorial; C6 on C7 equatorial; C13 on C12 axial; C4 on C12 equatorial | 0.00
2: differs in other angles | 2.97
3: differs in other angles | 5.73

## C1CO[C@@H]2CCC[C@@]23CNCC[C@H]3C1

1: C7 on C8 equatorial; C4 on C8 axial; C14 on C13 equatorial | 0.00
2: C7 on C8 axial; C4 on C8 equatorial; C14 on C13 axial | 1.26
3: C7 on C8 axial; C4 on C8 equatorial; C14 on C13 axial | 1.59
4: differs in other angles | 3.66

## C1CO[C@@H]2CCC[C@]23CNCC[C@@H]3C1

1: C7 on C8 axial; C4 on C8 equatorial; C14 on C13 axial | 0.00
2: differs in other angles | 5.45
3: differs in other angles | 6.92

## C1CO[C@@H]2CCC[C@@H]2C1

1: C5 on C4 equatorial; C7 on C8 axial | 0.00
2: differs in other angles | 2.77
3: differs in other angles | 3.48